Reaction enthalpies from bond strengths (calculated, isolated molecules, 298.15 K, bond dissociation enthalpies in kcal/mol, ±0.5 kcal/mol)

COCC(=O)CC(C)(C)C + BrBr → COCC(=O)CBr + CC(C)(C)Br
Broken: C-C in COCC(=O)CC(C)(C)C 79.5, Br-Br in BrBr 46.0
Formed: C-Br in COCC(=O)CBr 61.7, C-Br in CC(C)(C)Br 71.1
ΔH = 125.5 - 132.8 = -7.3 kcal/mol

COCC(=O)CC(C)C + [H][H] → C + CCCC(=O)COC
Broken: C-C in COCC(=O)CC(C)C 88.4, H-H in [H][H] 104.1
Formed: C-H in C 104.7, C-H in CCCC(=O)COC 98.8
ΔH = 192.5 - 203.5 = -11.0 kcal/mol

COCC(=O)CCN + C → CCC(=O)CCN + CO
Broken: C-O in COCC(=O)CCN 78.3, C-H in C 104.7
Formed: C-C in CCC(=O)CCN 84.6, O-H in CO 104.7
ΔH = 183.0 - 189.3 = -6.3 kcal/mol

COCC(=O)COP(=O)(O)O + S → COCC(=O)CS + O=P(O)(O)O
Broken: C-O in COCC(=O)COP(=O)(O)O 88.5, S-H in S 90.9
Formed: C-S in COCC(=O)CS 67.5, O-H in O=P(O)(O)O 114.7
ΔH = 179.4 - 182.2 = -2.8 kcal/mol